Computed heats of reaction (gas phase, 298.15 K, ±0.8 kcal/mol):

reaction                                                                                                     reaction enthalpy (kcal/mol)
CC(C)CNc1cc(-c2ccccc2)ccc1[N+](=O)[O-] + water, O = CC(C)CNc1cccc(-c2ccccc2)c1 + nitric acid, O[N+](=O)[O-]  33.5
C=S + Cc1ccc(Cl)cc1 = S=Cc1ccc(Cl)cc1 + methane, C                                                           -11.5
COCCC1CC=CCC1OC(F)(F)F = COCCC=COC(F)(F)F + 1,3-butadiene, C=CC=C                                            41.9
O=C(O)C1CC(=O)N(Cl)C1Cl + hydrogen chloride, Cl = O=C(O)C1CC(=O)N(Cl)C1 + chlorine, ClCl                     30.9
COC(Cl)(CNc1nnc(C#N)c(C)n1)C(N)=O = COC(Cl)(C#N)CNc1nnc(C#N)c(C)n1 + water, O                                25.7
C=CCC(C)Cc1ccc([N+](=O)[O-])cc1 + water, O = C=CCC(C)Cc1ccccc1 + nitric acid, O[N+](=O)[O-]                  31.3